Calculated enthalpies of isomers (isolated molecules, 298.15 K)

**C10H19NO3S (±3 kJ/mol)**

isomer,relative enthalpy (kJ/mol)
CS[C@@H](CC(C)(C)C)C(=O)NCC(=O)O,0
CS(=O)(=O)[C@@H]1NCCO[C@H]2CCCC[C@H]21,167
CO[C@@H]1SCCC[C@@]2(NO)OCCC[C@H]12,318

**C5H7NS (±0.7 kJ/mol)**

isomer,relative enthalpy (kJ/mol)
N#C[C@@H]1CC[C@H]1S,0
N#C[C@@H]1CC[C@@H]1S,0

**C7H9ClN4O4 (±3 kJ/mol)**

isomer,relative enthalpy (kJ/mol)
O=C(NCn1cncn1)OC(=O)OCCCl,0
O=C(ON[C@@H]1CCC[C@@H]1Cl)Oc1nnon1,432

**C13H20F2S (±1.1 kJ/mol)**

isomer,relative enthalpy (kJ/mol)
FC(F)[C@@H]1C[C@@H]2SCC[C@H]2[C@@H]2CCCC[C@H]21,0
FC(F)[C@@H]1C[C@@H]2SCC[C@@H]2[C@H]2CCCC[C@@H]21,19
FC(F)[C@@H]1C[C@@H]2SCC[C@H]2[C@@H]2CCCC[C@@H]21,31
FC(F)[C@@H]1C[C@H]2SCC[C@@H]2[C@@H]2CCCC[C@@H]21,45

**C9H19NO2S (±2 kJ/mol)**

isomer,relative enthalpy (kJ/mol)
CC(C)[C@@H]1CCC[C@H](S(C)(=O)=O)N1,0
CN(/C=C/C(C)(C)C)CS(C)(=O)=O,92
CCOCCON[C@@H]1CCCCS1,216

**C9H15F2N (±0.9 kJ/mol)**

isomer,relative enthalpy (kJ/mol)
FC(F)[C@@H]1C[C@H]2CCCC[C@@H]2N1,0
FC(F)[C@@H]1C[C@H]2CCCC[C@H]2N1,2
FC(F)[C@@H]1C[C@@H]2CCCC[C@H]2N1,3
FC(F)[C@@H]1C[C@@H]2CCCC[C@@H]2N1,4

**C6H12ClNO (±1.7 kJ/mol)**

isomer,relative enthalpy (kJ/mol)
NC(=O)CCCCCCl,0
CC(=O)CC[C@@H](N)CCl,61
CO[C@@H]1CC[C@@H](Cl)NC1,101
CN(/C=C/CO)CCCl,176
ON[C@@H]1CCC[C@H](Cl)C1,181

**C6H8ClNO (±0.8 kJ/mol)**

isomer,relative enthalpy (kJ/mol)
C=C(C)[C@@H]1NC(=O)[C@H]1Cl,0
C=C(C)[C@@H]1NC(=O)[C@@H]1Cl,3